Electron affinities of radicals (computed, gas phase, 298.15 K, ±0.5 kcal/mol):

radical: anion, electron affinity (kcal/mol)
- O=C[C]1CN1: O=C[C-]1CN1, 35.8
- c1cc(C2C[N]2)ccn1: c1cc(C2C[N-]2)ccn1, 35.9
- O=CC1C[N]1: O=CC1C[N-]1, 39.0
- C#CCC1CN1CC[O]: C#CCC1CN1CC[O-], 46.2
- O=[N+]([O-])C1C[N]1: O=[N+]([O-])C1C[N-]1, 50.8
- [S]C1CN1: [S-]C1CN1, 51.5
- [C]#CC1CN1CC#C: [C-]#CC1CN1CC#C, 75.6
- [C]#CCC1CN1CCO: [C-]#CCC1CN1CCO, 77.4
- [C]#CCN1CC1C#C: [C-]#CCN1CC1C#C, 77.6